One bond to hydrogen stretched or pressed: computed positions (nm) and forces (kJ/mol/nm, ±9); atoms in the order of the SMILES, hydrogens last

molecule                    bond     relaxed length (nm)  length (nm)  force on H, away from its neighbour (kJ/mol/nm)  energy above the relaxed shape (kJ/mol)
CS(=O)(=O)O/C=C/Cc1ccccc1   C1–H15   0.1086               0.0999       3638                                             14.5
CC#C/C=C/OCNC(C)=O          C10–H21  0.1088               0.1307       -3854                                            51.4
Fc1ccc([C@@H]2CC=CCC2)cc1   C4–H15   0.1082               0.1190       -2679                                            16.1
O=C(O)CCOCOCc1ccc(Cl)cc1    C4–H18   0.1088               0.1414       -4410                                            97.2
COC/C=[O+]/[O-]             C1–H9    0.1085               0.0998       3687                                             14.7
CO[C@@H]1C[C@H]1[S@@](C)=O  C4–H13   0.1081               0.1297       -4039                                            53.5
C#CC/C=C/C1CC1              C8–H18   0.1079               0.1188       -2700                                            16.3

CS(=O)(=O)O/C=C/Cc1ccccc1:

26
positions, forces
C -0.1515 0.2784 0.0858 -2522 1867 1461
S -0.1728 0.2244 0.2518 -34 26 17
O -0.2905 0.2818 0.3056 -24 8 25
O -0.0478 0.2339 0.3193 8 -5 -11
O -0.2079 0.0701 0.2306 1 2 -8
C -0.1003 -0.0149 0.2038 5 24 30
C -0.1026 -0.0928 0.0966 -3 -7 -27
C 0.0087 -0.1873 0.0630 -8 -5 -12
C 0.0780 -0.1461 -0.0648 -3 9 11
C 0.1537 -0.0288 -0.0681 -4 -21 -3
C 0.2166 0.0115 -0.1852 9 21 18
C 0.2040 -0.0647 -0.3009 4 -7 -27
C 0.1286 -0.1813 -0.2987 -5 -14 -8
C 0.0660 -0.2217 -0.1810 6 16 17
H -0.0790 0.2243 0.0433 2641 -1967 -1547
H -0.1231 0.3831 0.0905 -54 20 27
H -0.2458 0.2662 0.0334 -21 40 38
H -0.0213 -0.0120 0.2775 -3 -3 -9
H -0.1866 -0.0861 0.0284 7 -4 5
H 0.0804 -0.1896 0.1453 3 3 2
H -0.0308 -0.2884 0.0516 3 0 0
H 0.1635 0.0307 0.0219 -2 5 3
H 0.2755 0.1021 -0.1861 -1 -3 -1
H 0.2529 -0.0335 -0.3921 1 3 0
H 0.1185 -0.2412 -0.3881 1 5 0
H 0.0077 -0.3128 -0.1795 -7 -15 -2

CC#C/C=C/OCNC(C)=O:

22
positions, forces
C -0.2891 -0.0716 -0.3742 -13 1 10
C -0.1647 -0.0326 -0.3087 -9 -9 -2
C -0.0618 -0.0016 -0.2533 10 4 3
C 0.0598 0.0369 -0.1902 -5 8 -20
C 0.1020 -0.0203 -0.0769 -1 -4 17
O 0.2214 0.0152 -0.0217 0 -7 20
C 0.2391 -0.0291 0.1117 20 -11 -1
N 0.1580 0.0423 0.2056 40 57 23
C 0.0377 -0.0065 0.2495 -211 61 -146
C -0.0434 0.0887 0.3336 -2343 1256 -1936
O -0.0011 -0.1183 0.2217 28 0 41
H -0.3729 -0.0652 -0.3049 9 1 -10
H -0.3100 -0.0065 -0.4588 1 0 0
H -0.2832 -0.1740 -0.4108 3 4 -1
H 0.1202 0.1140 -0.2362 -4 -10 5
H 0.0457 -0.0969 -0.0247 -2 7 -3
H 0.3442 -0.0122 0.1332 -8 6 0
H 0.2144 -0.1346 0.1211 0 5 -6
H 0.1800 0.1386 0.2238 -17 -22 -14
H 0.0163 0.1692 0.3758 -107 105 -93
H -0.1368 0.1403 0.2582 2763 -1517 2217
H -0.0913 0.0326 0.4132 -154 66 -105

Fc1ccc([C@@H]2CC=CCC2)cc1:

26
positions, forces
F -0.0862 -0.2164 -0.4526 6 6 13
C -0.0717 -0.1557 -0.3334 -6 4 13
C 0.0503 -0.1638 -0.2687 96 -28 2
C 0.0645 -0.1009 -0.1458 2157 -123 1180
C -0.0414 -0.0310 -0.0873 118 16 98
C -0.0251 0.0375 0.0461 22 -8 -28
C 0.0739 0.1540 0.0380 8 1 4
C 0.1067 0.2096 0.1735 -5 -9 9
C 0.0786 0.1463 0.2876 5 11 -1
C 0.0144 0.0107 0.2925 -11 -29 22
C 0.0184 -0.0586 0.1568 31 14 16
C -0.1624 -0.0254 -0.1560 -13 -12 -20
C -0.1789 -0.0875 -0.2795 -27 -2 -32
H 0.1316 -0.2182 -0.3145 -2 -5 -7
H 0.1693 -0.1074 -0.0897 -2356 144 -1267
H -0.1225 0.0785 0.0744 -19 8 7
H 0.1657 0.1204 -0.0113 1 0 -3
H 0.0329 0.2326 -0.0257 -5 6 -1
H 0.1555 0.3063 0.1772 -3 4 -2
H 0.1032 0.1935 0.3819 -4 3 0
H 0.0648 -0.0508 0.3675 -12 11 -15
H -0.0892 0.0203 0.3265 16 7 -6
H 0.1205 -0.0923 0.1366 -19 -1 1
H -0.0452 -0.1471 0.1570 -13 -15 1
H -0.2457 0.0284 -0.1125 19 -5 3
H -0.2725 -0.0834 -0.3332 16 -2 14

O=C(O)CCOCOCc1ccc(Cl)cc1:

29
positions, forces
O -0.0801 0.1576 -0.1751 1 -11 98
C -0.0203 0.2608 -0.1914 292 208 -252
O -0.0148 0.3233 -0.3105 -40 -28 -5
C 0.0528 0.3378 -0.0847 2784 1673 -1404
C 0.0978 0.2483 0.0279 335 160 -150
O 0.1992 0.1638 -0.0241 -11 -51 52
C 0.2401 0.0661 0.0678 -29 38 6
O 0.1385 -0.0229 0.1022 -19 -10 -2
C 0.0981 -0.1048 -0.0079 29 -29 16
C -0.0236 -0.1815 0.0334 11 6 -2
C -0.1504 -0.1326 0.0030 15 12 -14
C -0.2644 -0.2010 0.0437 -28 -25 30
C -0.2502 -0.3189 0.1156 34 22 -15
Cl -0.3917 -0.4048 0.1667 -16 -10 4
C -0.1248 -0.3695 0.1472 -35 -16 6
C -0.0120 -0.3000 0.1056 35 3 -9
H -0.0665 0.2696 -0.3719 -21 -2 -2
H 0.1625 0.4055 -0.1428 -3428 -2109 1802
H -0.0162 0.4137 -0.0472 189 149 -92
H 0.1381 0.3082 0.1102 -20 -10 -6
H 0.0144 0.1888 0.0652 -65 7 -37
H 0.3237 0.0148 0.0198 19 -15 -15
H 0.2716 0.1122 0.1617 6 0 5
H 0.0759 -0.0421 -0.0941 -7 9 -11
H 0.1804 -0.1727 -0.0334 -20 15 1
H -0.1596 -0.0405 -0.0531 -4 -7 2
H -0.3630 -0.1639 0.0203 2 1 -6
H -0.1165 -0.4616 0.2030 4 10 -6
H 0.0863 -0.3386 0.1296 -16 6 2

COC/C=[O+]/[O-]:

12
positions, forces
C -0.1024 -0.0396 0.1283 3200 559 -1257
O -0.1025 -0.0921 -0.0035 68 -2 -64
C 0.0232 -0.0799 -0.0658 -10 1 -8
C 0.0521 0.0620 -0.1011 -18 -23 3
O 0.1515 0.1177 -0.0456 2 0 11
O 0.1764 0.2472 -0.0744 8 8 -6
H -0.0283 -0.0910 0.1901 62 21 -15
H -0.0813 0.0675 0.1293 66 18 -19
H -0.1936 -0.0556 0.1655 -3375 -590 1363
H 0.0182 -0.1396 -0.1567 -1 -4 -8
H 0.1038 -0.1180 -0.0024 -3 3 1
H -0.0089 0.1227 -0.1669 1 7 -1

CO[C@@H]1C[C@H]1[S@@](C)=O:

18
positions, forces
C -0.1736 0.0375 -0.2357 -2 -26 10
O -0.2015 0.0330 -0.0970 -16 -4 22
C -0.1055 -0.0397 -0.0285 -7 -103 65
C -0.0877 -0.0088 0.1156 819 -2824 2107
C 0.0184 0.0327 0.0165 -44 -76 113
S 0.1720 -0.0577 0.0118 47 -29 7
C 0.2445 0.0175 0.1579 -39 30 -5
O 0.1386 -0.1974 0.0490 28 -15 -10
H -0.1719 -0.0631 -0.2783 3 7 -2
H -0.2529 0.0951 -0.2823 -4 6 -4
H -0.0773 0.0855 -0.2547 11 9 -4
H -0.0935 -0.1432 -0.0587 7 9 -15
H -0.0597 -0.1091 0.1930 -844 3120 -2422
H -0.1484 0.0702 0.1571 10 -83 119
H 0.0268 0.1373 -0.0099 5 15 26
H 0.3411 -0.0295 0.1738 20 -15 -1
H 0.2568 0.1245 0.1409 2 -25 -1
H 0.1783 -0.0015 0.2422 1 2 -5

C#CC/C=C/C1CC1:

18
positions, forces
C 0.1211 0.1011 0.3352 9 6 7
C 0.0221 0.0617 0.2790 6 -4 -2
C -0.0976 0.0137 0.2105 -25 -2 18
C -0.0758 -0.0287 0.0678 -5 0 -22
C 0.0402 -0.0235 0.0026 7 15 36
C 0.0603 -0.0628 -0.1387 -15 -57 -59
C 0.0499 0.0418 -0.2471 11 -39 -42
C -0.0534 -0.0670 -0.2364 73 -1818 -1721
H 0.2078 0.1360 0.3855 -4 -1 -4
H -0.1391 -0.0702 0.2669 5 8 -7
H -0.1737 0.0921 0.2136 3 -7 -3
H -0.1642 -0.0662 0.0173 1 0 8
H 0.1278 0.0129 0.0554 -7 -9 -13
H 0.1383 -0.1361 -0.1543 5 7 3
H 0.1203 0.0376 -0.3287 6 10 4
H 0.0205 0.1410 -0.2162 -16 2 -5
H -0.1515 -0.0387 -0.2013 -13 -63 -63
H -0.0528 -0.1529 -0.3184 -40 1953 1864